Enthalpies of isomers (computed, gas phase, 298.15 K, machine-learned potential, ±0.2 kcal/mol)

**C6H9FO**

{"isomer": "O[C@@H]1C=CCC[C@@H]1F", "enthalpy_above_the_lowest_of_these_kcal_per_mol": 0.2}
{"isomer": "O[C@@H]1C=CCC[C@H]1F", "enthalpy_above_the_lowest_of_these_kcal_per_mol": 0.0}

**C9H12O3**

{"isomer": "C=C(C)[C@@H](C=O)/C=C/C(=O)OC", "enthalpy_above_the_lowest_of_these_kcal_per_mol": 0.2}
{"isomer": "C=C(C)[C@@H](C=O)/C=C\\C(=O)OC", "enthalpy_above_the_lowest_of_these_kcal_per_mol": 0.0}